**Enthalpies of homolysis (computed, isolated molecules, 298.15 K, some bonds left out, ±0.5 kcal/mol)**

COC=COCC(N)=O

bond: radicals formed | enthalpy of homolysis (kcal/mol)
- C-O: methyl radical, [CH3] + NC(=O)COC=C[O] | 55.3
- C-O: methoxy radical, C[O] + [CH]=COCC(N)=O | 96.8
- C-O: [CH]=COC + NC(=O)C[O] | 95.6
- C-O: COC=C[O] + [CH2]C(N)=O | 52.5
- C-C: [CH2]OC=COC + N[C]=O | 86.3
- C-N: COC=COC[C]=O + amino radical, [NH2] | 101.6
- C-H: [CH2]OC=COCC(N)=O + hydrogen atom, [H] | 97.3
- C-H: CO[C]=COCC(N)=O + hydrogen atom, [H] | 108.4
- C-H: COC=[C]OCC(N)=O + hydrogen atom, [H] | 109.1
- C-H: COC=CO[CH]C(N)=O + hydrogen atom, [H] | 90.8
- N-H: COC=COCC([NH])=O + hydrogen atom, [H] | 115.6

COC=COCF

- C-O: methyl radical, [CH3] + [O]C=COCF | 55.1
- C-O: methoxy radical, C[O] + [CH]=COCF | 97.4
- C-O: [CH]=COC + [O]CF | 92.7
- C-O: COC=C[O] + [CH2]F | 62.1
- C-F: [CH2]OC=COC + fluorine atom, [F] | 116.0
- C-H: [CH2]OC=COCF + hydrogen atom, [H] | 97.7
- C-H: CO[C]=COCF + hydrogen atom, [H] | 108.7
- C-H: COC=[C]OCF + hydrogen atom, [H] | 109.6
- C-H: COC=CO[CH]F + hydrogen atom, [H] | 99.7

COC=COCc1ccc([N+](=O)[O-])cc1

- C-O: methyl radical, [CH3] + [O]C=COCc1ccc([N+](=O)[O-])cc1 | 53.4
- C-O: methoxy radical, C[O] + [CH]=COCc1ccc([N+](=O)[O-])cc1 | 96.7
- C-O: [CH]=COC + [O]Cc1ccc([N+](=O)[O-])cc1 | 96.4
- C-O: COC=C[O] + [CH2]c1ccc([N+](=O)[O-])cc1 | 42.0
- C-C: [CH2]OC=COC + O=[N+]([O-])c1cc[c]cc1 | 101.7
- C-H: [CH2]OC=COCc1ccc([N+](=O)[O-])cc1 + hydrogen atom, [H] | 97.8
- C-H: CO[C]=COCc1ccc([N+](=O)[O-])cc1 + hydrogen atom, [H] | 108.2
- C-H: COC=[C]OCc1ccc([N+](=O)[O-])cc1 + hydrogen atom, [H] | 108.9
- C-H: COC=CO[CH]c1ccc([N+](=O)[O-])cc1 + hydrogen atom, [H] | 82.9
- C-H: COC=COCc1[c]cc([N+](=O)[O-])cc1 + hydrogen atom, [H] | 113.5
- C-H: COC=COCc1c[c]c([N+](=O)[O-])cc1 + hydrogen atom, [H] | 115.3

COC=C[SiH3]

- C-O: methyl radical, [CH3] + [O]C=C[SiH3] | 65.2
- C-O: methoxy radical, C[O] + [CH]=C[SiH3] | 100.9
- C-Si: [CH]=COC + [SiH3] | 101.1
- C-H: [CH2]OC=C[SiH3] + hydrogen atom, [H] | 98.8
- C-H: CO[C]=C[SiH3] + hydrogen atom, [H] | 108.8
- C-H: COC=[C][SiH3] + hydrogen atom, [H] | 105.8
- Si-H: COC=C[SiH2] + hydrogen atom, [H] | 90.6

CP(C)C=COCF

- C-P: methyl radical, [CH3] + C[P]C=COCF | 70.8
- C-P: C[P]C + [CH]=COCF | 87.7
- C-O: [CH]=CP(C)C + [O]CF | 96.9
- C-O: CP(C)C=C[O] + [CH2]F | 66.7
- C-F: [CH2]OC=CP(C)C + fluorine atom, [F] | 115.4
- C-H: [CH2]P(C)C=COCF + hydrogen atom, [H] | 97.8
- C-H: CP(C)[C]=COCF + hydrogen atom, [H] | 102.6
- C-H: CP(C)C=[C]OCF + hydrogen atom, [H] | 110.8
- C-H: CP(C)C=CO[CH]F + hydrogen atom, [H] | 100.3

CP(C)COC=CC1CO1

- C-P: methyl radical, [CH3] + C[P]COC=CC1CO1 | 76.0
- C-P: C[P]C + [CH2]OC=CC1CO1 | 69.9
- C-O: [CH2]P(C)C + [O]C=CC1CO1 | 56.2
- C-O: CP(C)C[O] + [CH]=CC1CO1 | 93.3
- C-C: [CH]=COCP(C)C + [CH]1CO1 | 108.1
- C-H: [CH2]P(C)COC=CC1CO1 + hydrogen atom, [H] | 98.6
- C-H: CP(C)[CH]OC=CC1CO1 + hydrogen atom, [H] | 93.3
- C-H: CP(C)CO[C]=CC1CO1 + hydrogen atom, [H] | 109.0
- C-H: CP(C)COC=[C]C1CO1 + hydrogen atom, [H] | 110.6
- C-H: CP(C)COC=C[C]1CO1 + hydrogen atom, [H] | 95.6
- C-H: CP(C)COC=CC1[CH]O1 + hydrogen atom, [H] | 103.6

CS(=O)(=O)C=COCC1CO1

- C-S: methyl radical, [CH3] + O=[S](=O)C=COCC1CO1 | 72.3
- C-S: C[S](=O)=O + [CH]=COCC1CO1 | 84.0
- C-O: [CH]=CS(C)(=O)=O + [O]CC1CO1 | 103.3
- C-O: CS(=O)(=O)C=C[O] + [CH2]C1CO1 | 68.3
- C-C: [CH2]OC=CS(C)(=O)=O + [CH]1CO1 | 94.8
- C-H: [CH2]S(=O)(=O)C=COCC1CO1 + hydrogen atom, [H] | 103.6
- C-H: CS(=O)(=O)[C]=COCC1CO1 + hydrogen atom, [H] | 113.1
- C-H: CS(=O)(=O)C=[C]OCC1CO1 + hydrogen atom, [H] | 109.6
- C-H: CS(=O)(=O)C=CO[CH]C1CO1 + hydrogen atom, [H] | 96.3
- C-H: CS(=O)(=O)C=COC[C]1CO1 + hydrogen atom, [H] | 103.1
- C-H: CS(=O)(=O)C=COCC1[CH]O1 + hydrogen atom, [H] | 103.7

CS(=O)(=O)C=COCCc1ccccc1

- C-S: methyl radical, [CH3] + O=[S](=O)C=COCCc1ccccc1 | 72.1
- C-S: C[S](=O)=O + [CH]=COCCc1ccccc1 | 84.8
- C-O: [CH]=CS(C)(=O)=O + [O]CCc1ccccc1 | 103.8
- C-O: CS(=O)(=O)C=C[O] + [CH2]Cc1ccccc1 | 73.2
- C-C: [CH2]OC=CS(C)(=O)=O + benzyl radical, [CH2]c1ccccc1 | 78.4
- C-C: [CH2]COC=CS(C)(=O)=O + phenyl radical, [c]1ccccc1 | 104.0
- C-H: [CH2]S(=O)(=O)C=COCCc1ccccc1 + hydrogen atom, [H] | 103.9
- C-H: CS(=O)(=O)[C]=COCCc1ccccc1 + hydrogen atom, [H] | 112.7
- C-H: CS(=O)(=O)C=[C]OCCc1ccccc1 + hydrogen atom, [H] | 109.4
- C-H: CS(=O)(=O)C=CO[CH]Cc1ccccc1 + hydrogen atom, [H] | 98.4
- C-H: CS(=O)(=O)C=COC[CH]c1ccccc1 + hydrogen atom, [H] | 91.4
- C-H: CS(=O)(=O)C=COCCc1[c]cccc1 + hydrogen atom, [H] | 112.7
- C-H: CS(=O)(=O)C=COCCc1c[c]ccc1 + hydrogen atom, [H] | 112.8
- C-H: CS(=O)(=O)C=COCCc1cc[c]cc1 + hydrogen atom, [H] | 113.1